Bond dissociation enthalpies, calculated (isolated molecules, 298.15 K, ±1.8 kJ/mol)

CC#CC=CCBr:

bond	radicals formed	bond dissociation enthalpy (kJ/mol)
C-C	[C]#CC + [CH]=CCBr	582.1
C-C	methyl radical, [CH3] + [C]#CC=CCBr	519.3
C-H	CC#CC=[C]CBr + hydrogen atom, [H]	458.5
C-C	[CH]=CC#CC + [CH2]Br	433.3
C-H	CC#C[C]=CCBr + hydrogen atom, [H]	426.3
C-H	[CH2]C#CC=CCBr + hydrogen atom, [H]	366.7
C-H	CC#CC=C[CH]Br + hydrogen atom, [H]	343.4
C-Br	[CH2]C=CC#CC + bromine atom, [Br]	219.3

CC#CC=CCNC(C)=O:

bond	radicals formed	bond dissociation enthalpy (kJ/mol)
C-C	[C]#CC + [CH]=CCNC(C)=O	579.1
C-C	methyl radical, [CH3] + [C]#CC=CCNC(C)=O	513.4
C-H	CC#CC=[C]CNC(C)=O + hydrogen atom, [H]	466.7
N-H	CC#CC=CC[N]C(C)=O + hydrogen atom, [H]	449.2
C-H	CC#C[C]=CCNC(C)=O + hydrogen atom, [H]	424.6
C-H	[CH2]C(=O)NCC=CC#CC + hydrogen atom, [H]	411.9
C-N	CC#CC=CC[NH] + acetyl radical, C[C]=O	406.5
C-C	[CH]=CC#CC + [CH2]NC(C)=O	405.4
C-C	CC#CC=CCN[C]=O + methyl radical, [CH3]	369.2
C-H	[CH2]C#CC=CCNC(C)=O + hydrogen atom, [H]	366.7
C-N	[CH2]C=CC#CC + CC([NH])=O	321.2
C-H	CC#CC=C[CH]NC(C)=O + hydrogen atom, [H]	319.7

CC#CC=CCS:

bond	radicals formed	bond dissociation enthalpy (kJ/mol)
C-C	[C]#CC + [CH]=CCS	581.4
C-C	methyl radical, [CH3] + [C]#CC=CCS	513.5
C-H	CC#CC=[C]CS + hydrogen atom, [H]	461.9
C-H	CC#C[C]=CCS + hydrogen atom, [H]	426.0
C-C	[CH]=CC#CC + [CH2]S	409.8
S-H	CC#CC=CC[S] + hydrogen atom, [H]	367.2
C-H	[CH2]C#CC=CCS + hydrogen atom, [H]	366.3
C-H	CC#CC=C[CH]S + hydrogen atom, [H]	331.8
C-S	[CH2]C=CC#CC + sulfanyl radical, [SH]	237.5